Bond dissociation enthalpies of NCC1CC(=O)N(O)C1 (computed, isolated molecules, 298.15 K, from a machine-learned potential, ±0.02 eV)

| bond | radicals formed | bond dissociation enthalpy (eV) |
| --- | --- | --- |
| N-H | [NH]CC1CC(=O)N(O)C1 + [H] | 4.319 |
| C-H | NC[C]1CC(=O)N(O)C1 + [H] | 4.235 |
| C-H | NCC1[CH]C(=O)N(O)C1 + [H] | 4.099 |
| C-H | NCC1[CH]N(O)C(=O)C1 + [H] | 4.034 |
| C-H | N[CH]C1CC(=O)N(O)C1 + [H] | 3.994 |
| C-N | [NH2] + [CH2]C1CC(=O)N(O)C1 | 3.744 |
| C-C | [CH2]N + O=C1C[CH]CN1O | 3.548 |
| O-H | NCC1CC(=O)N([O])C1 + [H] | 3.453 |
| N-O | NCC1C[N]C(=O)C1 + [OH] | 3.021 |